Relaxed molecules: calculated positions (Å); atoms in no particular order

atom x y z
C1 -1.575 1.124 -1.515
C2 3.120 -0.659 -0.939
C3 2.343 -1.082 -2.004
C4 -1.430 0.095 3.406
H5 3.213 0.230 0.999
H6 -1.288 2.114 4.437
H7 -1.186 2.892 -2.573
C8 -1.347 1.178 3.941
H9 -1.624 -2.117 0.839
C10 -1.596 -1.170 1.362
C11 1.192 0.090 0.245
C12 -1.513 -1.139 2.708
H13 -1.556 0.815 1.042
H14 -1.583 -0.975 -1.277
C15 -1.124 -0.113 -0.780
H16 0.302 1.923 -2.058
H17 0.754 0.529 1.131
N18 -1.693 -0.062 0.558
H19 2.812 -1.540 -2.863
C20 0.378 -0.316 -0.809
H21 0.345 -1.228 -2.751
C22 0.968 -0.906 -1.926
F23 4.451 -0.828 -1.003
H24 -1.516 -2.062 3.266
C25 -0.774 2.027 -2.075
C26 2.572 -0.077 0.186
H27 -2.650 1.257 -1.545

Bonds of each atom but hydrogen, with their lengths:
C1: C15 1.508, C25 1.331, H27 1.084
C2: C3 1.385, F23 1.343, C26 1.380
C3: C2 1.385, H19 1.081, C22 1.388
C4: C8 1.211, C12 1.420
C8: C4 1.211, H6 1.061
C10: H9 1.082, C12 1.349, N18 1.372
C11: H17 1.081, C20 1.392, C26 1.391
C12: C4 1.420, C10 1.349, H24 1.079
C15: C1 1.508, H14 1.096, N18 1.455, C20 1.516
N18: C10 1.372, H13 1.011, C15 1.455
C20: C11 1.392, C15 1.516, C22 1.394
C22: C3 1.388, C20 1.394, H21 1.083
F23: C2 1.343
C25: C1 1.331, H7 1.080, H16 1.081
C26: C2 1.380, H5 1.080, C11 1.391

Double bonds: C1=C25, C10=C12
Triple bond: C4#C8
Aromatic bonds: C2:C3, C2:C26, C3:C22, C11:C20, C11:C26, C20:C22

C15 [C@@H]: H14, C1, C20 clockwise seen from N18
C12=C10 Z: C4 and N18 on the same side

SMILES: C#C/C=C\N[C@@H](C=C)c1ccc(F)cc1

Atoms in the order of the SMILES: C8, C4, C12, C10, N18, C15, C1, C25, C20, C22, C3, C2, F23, C26, C11

atom x y z
C1 -0.969 0.618 1.705
H2 1.272 -1.516 -1.473
H3 -1.195 1.545 2.214
C4 0.711 -0.813 0.568
H5 -3.156 -0.567 -2.070
O6 2.521 1.659 -0.404
H7 -0.213 1.436 -1.120
C8 1.500 -0.764 -0.728
C9 -2.857 -0.508 -1.053
H10 -1.842 -1.345 1.857
H11 1.030 1.171 1.424
H12 2.454 -2.222 0.646
C13 2.173 -1.187 0.535
S14 2.049 0.759 -1.487
H15 0.570 2.295 -2.487
C16 0.278 0.408 1.273
H17 -2.969 -0.034 2.110
C18 -2.116 -0.348 1.508
C19 0.426 1.337 -1.995
H20 0.013 -1.639 0.596
H21 0.010 0.613 -2.695
H22 2.846 -0.456 0.966
C23 -2.537 -0.441 0.108

Bonds of each atom but hydrogen, with their lengths:
C1: H3 1.081, C16 1.336, C18 1.512
C4: C8 1.518, C13 1.509, C16 1.475, H20 1.082
O6: S14 1.485
C8: H2 1.083, C4 1.518, C13 1.492, S14 1.788
C9: H5 1.062, C23 1.206
C13: C4 1.509, C8 1.492, H12 1.078, H22 1.083
S14: O6 1.485, C8 1.788, C19 1.796
C16: C1 1.336, C4 1.475, H11 1.082
C18: C1 1.512, H10 1.091, H17 1.090, C23 1.465
C19: H7 1.088, S14 1.796, H15 1.087, H21 1.090
C23: C9 1.206, C18 1.465

Double bonds: C1=C16, O6=S14
Triple bond: C9#C23

C1=C16 Z: C18 and C4 on the same side

SMILES: C#CC/C=C\[C@@H]1C[C@@H]1[S@@](C)=O

Atoms in the order of the SMILES: C9, C23, C18, C1, C16, C4, C13, C8, S14, C19, O6

atom x y z
C1 -1.025 -0.906 0.704
H2 2.013 2.238 -0.418
C3 0.392 -0.283 -2.265
O4 0.003 2.111 0.067
H5 -0.846 0.015 1.269
O6 1.164 -0.756 -2.996
H7 -1.655 -1.518 -1.237
H8 -1.802 -1.483 1.220
C9 1.350 1.759 0.309
H10 1.596 -2.531 1.745
C11 -0.496 0.273 -1.469
H12 -1.415 2.192 -1.340
H13 -2.431 -0.052 -0.657
H14 0.906 -1.052 2.452
H15 0.237 2.224 -1.982
H16 1.596 2.115 1.304
O17 0.162 -1.663 0.618
C18 0.680 -1.966 1.892
C19 -0.420 1.758 -1.239
H20 1.496 0.677 0.259
C21 -1.477 -0.582 -0.708
H22 -0.025 -2.567 2.475

Bonds of each atom but hydrogen, with their lengths:
C1: H5 1.095, H8 1.097, O17 1.410, C21 1.518
C3: O6 1.164, C11 1.316
O4: C9 1.413, C19 1.417
O6: C3 1.164
C9: H2 1.094, O4 1.413, H16 1.085, H20 1.093
C11: C3 1.316, C19 1.505, C21 1.507
O17: C1 1.410, C18 1.408
C18: H10 1.086, H14 1.095, O17 1.408, H22 1.095
C19: O4 1.417, C11 1.505, H12 1.090, H15 1.096
C21: C1 1.518, H7 1.090, C11 1.507, H13 1.093

Double bonds: C3=O6, C3=C11

SMILES: COCCC(=C=O)COC

Atoms in the order of the SMILES: C18, O17, C1, C21, C11, C3, O6, C19, O4, C9

atom x y z
H1 0.840 1.194 -4.110
H2 1.503 0.407 -1.675
O3 -1.159 0.661 1.047
H4 -1.223 2.819 -4.046
O5 -0.229 -1.446 0.675
C6 -0.031 1.382 0.543
H7 -2.233 -1.004 0.903
S8 -1.306 2.645 -1.616
C9 -0.101 1.627 -0.928
H10 -0.134 -0.932 2.678
H11 -1.417 -0.522 -0.624
C12 0.334 1.507 -3.210
H13 1.384 -3.270 1.446
C14 1.258 -2.490 2.190
C15 -1.322 -0.598 0.459
H16 -0.032 2.314 1.102
H17 1.358 -2.909 3.187
H18 -0.865 -2.514 2.321
C19 -0.074 -1.811 2.031
H20 0.891 0.840 0.761
C21 0.695 1.086 -1.901
C22 -0.737 2.354 -3.203
Cl23 2.604 -1.338 1.968

Bonds of each atom but hydrogen, with their lengths:
O3: C6 1.430, C15 1.399
O5: C15 1.400, C19 1.413
C6: O3 1.430, C9 1.493, H16 1.087, H20 1.091
S8: C9 1.721, C22 1.711
C9: C6 1.493, S8 1.721, C21 1.369
C12: H1 1.079, C21 1.422, C22 1.365
C14: H13 1.085, H17 1.086, C19 1.504, Cl23 1.786
C15: O3 1.399, O5 1.400, H7 1.092, H11 1.090
C19: O5 1.413, H10 1.093, C14 1.504, H18 1.097
C21: H2 1.079, C9 1.369, C12 1.422
C22: H4 1.078, S8 1.711, C12 1.365
Cl23: C14 1.786

Aromatic bonds: S8:C9, S8:C22, C9:C21, C12:C21, C12:C22

SMILES: ClCCOCOCc1cccs1

Atoms in the order of the SMILES: Cl23, C14, C19, O5, C15, O3, C6, C9, C21, C12, C22, S8

atom x y z
O1 0.834 0.196 1.025
H2 1.220 -0.277 -2.294
H3 0.100 3.134 2.255
O4 1.044 -3.080 -1.773
C5 -0.559 -0.328 -0.891
C6 -0.604 1.834 0.551
C7 1.019 1.194 1.931
H8 -0.555 -2.045 0.542
C9 -0.758 -1.820 -0.501
H10 -1.384 2.393 0.065
C11 0.170 2.221 1.694
H12 -1.398 0.108 -1.433
N13 0.524 -0.783 -1.771
C14 -0.161 0.603 0.190
H15 -1.699 -2.262 -0.818
C16 0.425 -2.109 -1.437
H17 1.783 1.023 2.666

Bonds of each atom but hydrogen, with their lengths:
O1: C7 1.361, C14 1.361
O4: C16 1.200
C5: C9 1.555, H12 1.090, N13 1.468, C14 1.481
C6: H10 1.076, C11 1.434, C14 1.357
C7: O1 1.361, C11 1.353, H17 1.074
C9: C5 1.555, H8 1.086, H15 1.087, C16 1.536
C11: H3 1.074, C6 1.434, C7 1.353
N13: H2 1.007, C5 1.468, C16 1.371
C14: O1 1.361, C5 1.481, C6 1.357
C16: O4 1.200, C9 1.536, N13 1.371

Double bond: O4=C16
Aromatic bonds: O1:C7, O1:C14, C6:C11, C6:C14, C7:C11

C5 [C@@H]: H12, C14, N13 clockwise seen from C9

SMILES: O=C1C[C@@H](c2ccco2)N1

Atoms in the order of the SMILES: O4, C16, C9, C5, C14, C6, C11, C7, O1, N13

atom x y z
C1 1.125 -0.902 -0.929
C2 -3.077 1.015 -0.656
C3 -0.267 -0.294 1.113
H4 -1.957 -2.011 -0.104
C5 1.185 2.320 1.455
H6 -0.405 3.055 0.187
C7 -0.929 1.094 0.921
H8 2.550 1.048 2.656
C9 -1.044 -1.892 -0.671
H10 1.921 -0.272 -0.555
H11 0.419 -2.946 -3.541
H12 -0.959 -0.895 1.709
C13 0.288 -2.415 -2.608
C14 1.006 -0.135 1.898
H15 -1.664 -3.225 -2.229
H16 -3.925 0.988 -1.295
C17 -2.110 1.041 0.063
H18 2.036 2.841 1.013
C19 1.647 1.025 2.057
C20 -0.047 -1.043 -0.186
C21 1.291 -1.580 -2.133
H22 2.208 -1.459 -2.694
H23 1.416 -1.036 2.339
C24 -0.881 -2.573 -1.870
H25 0.818 2.973 2.254
C26 0.094 2.114 0.413
H27 -1.256 1.420 1.914
H28 0.521 1.743 -0.521

Bonds of each atom but hydrogen, with their lengths:
C1: H10 1.082, C20 1.395, C21 1.392
C2: H16 1.062, C17 1.205
C3: C7 1.550, H12 1.093, C14 1.504, C20 1.516
C5: H18 1.091, C19 1.501, H25 1.095, C26 1.523
C7: C3 1.550, C17 1.461, C26 1.531, H27 1.095
C9: H4 1.081, C20 1.396, C24 1.388
C13: H11 1.081, C21 1.389, C24 1.391
C14: C3 1.504, C19 1.335, H23 1.084
C17: C2 1.205, C7 1.461
C19: C5 1.501, H8 1.084, C14 1.335
C20: C1 1.395, C3 1.516, C9 1.396
C21: C1 1.392, C13 1.389, H22 1.082
C24: C9 1.388, C13 1.391, H15 1.080
C26: C5 1.523, H6 1.089, C7 1.531, H28 1.092

Double bond: C14=C19
Triple bond: C2#C17
Aromatic bonds: C1:C20, C1:C21, C9:C20, C9:C24, C13:C21, C13:C24

SMILES: C#C[C@@H]1CCC=C[C@@H]1c1ccccc1

Atoms in the order of the SMILES: C2, C17, C7, C26, C5, C19, C14, C3, C20, C1, C21, C13, C24, C9